Computed positions (Å), molecules relaxed and distorted. Atoms in the order of the SMILES, hydrogens last

## CC(=O)O[C@@H]1CCC[C@@H](OO)C1

4980 meV higher:
C1: at (-2.904, -1.808, 2.091)
C2: at (-2.102, -0.680, 1.578)
O3: at (-2.285, 0.364, 2.040)
O4: at (-1.080, -1.136, 0.695)
C5: at (-0.298, -0.151, 0.340)
C6: at (-0.980, 0.649, -0.830)
C7: at (0.216, 1.744, -1.423)
C8: at (1.220, 0.829, -1.924)
C9: at (1.989, 0.096, -0.801)
O10: at (2.351, 1.150, 0.089)
O11: at (3.094, 0.382, 1.131)
C12: at (1.022, -0.921, 0.020)
H13: at (-3.464, -2.386, 1.175)
H14: at (-2.446, -2.640, 2.503)
H15: at (-3.756, -1.516, 2.759)
H16: at (-0.116, 0.709, 1.163)
H17: at (-1.858, 1.290, -0.426)
H18: at (-1.243, -0.019, -1.670)
H19: at (-0.424, 2.130, -2.185)
H20: at (0.258, 2.424, -0.531)
H21: at (1.987, 1.577, -2.386)
H22: at (0.986, 0.384, -2.680)
H23: at (2.951, -0.343, -1.129)
H24: at (3.947, 0.835, 1.055)
H25: at (1.586, -1.304, 0.627)
H26: at (0.833, -1.664, -0.866)

Relaxed:
C1: at (-2.971, -1.860, 2.057)
C2: at (-2.110, -0.707, 1.630)
O3: at (-2.244, 0.433, 1.995)
O4: at (-1.156, -1.117, 0.776)
C5: at (-0.263, -0.098, 0.280)
C6: at (-0.909, 0.666, -0.859)
C7: at (0.082, 1.667, -1.447)
C8: at (1.358, 0.970, -1.908)
C9: at (1.988, 0.138, -0.800)
O10: at (2.454, 1.098, 0.149)
O11: at (3.148, 0.358, 1.189)
C12: at (0.988, -0.824, -0.173)
H13: at (-3.446, -2.302, 1.183)
H14: at (-2.355, -2.627, 2.521)
H15: at (-3.725, -1.509, 2.753)
H16: at (-0.033, 0.584, 1.099)
H17: at (-1.802, 1.175, -0.497)
H18: at (-1.214, -0.052, -1.626)
H19: at (-0.374, 2.193, -2.285)
H20: at (0.329, 2.418, -0.694)
H21: at (2.087, 1.692, -2.273)
H22: at (1.130, 0.290, -2.733)
H23: at (2.849, -0.416, -1.179)
H24: at (4.026, 0.745, 1.101)
H25: at (1.448, -1.343, 0.664)
H26: at (0.714, -1.572, -0.921)

## CP(C)(=O)C/C=C/CC(N)=O

Relaxed:
C1: at (2.896, -1.019, -1.362)
P2: at (1.256, -0.798, -0.660)
C3: at (0.231, -2.078, -1.401)
O4: at (1.233, -0.812, 0.821)
C5: at (0.640, 0.772, -1.345)
C6: at (-0.690, 1.058, -0.719)
C7: at (-0.805, 1.663, 0.465)
C8: at (-2.068, 1.731, 1.253)
C9: at (-2.102, 0.803, 2.468)
N10: at (-1.145, -0.149, 2.533)
O11: at (-2.978, 0.924, 3.307)
H12: at (2.869, -0.970, -2.450)
H13: at (3.288, -1.986, -1.053)
H14: at (3.549, -0.238, -0.979)
H15: at (0.582, -3.049, -1.056)
H16: at (0.267, -2.043, -2.488)
H17: at (-0.795, -1.942, -1.064)
H18: at (0.599, 0.717, -2.434)
H19: at (1.372, 1.533, -1.066)
H20: at (-1.571, 0.641, -1.195)
H21: at (0.092, 2.049, 0.939)
H22: at (-2.925, 1.460, 0.635)
H23: at (-2.254, 2.731, 1.641)
H24: at (-1.163, -0.747, 3.339)
H25: at (-0.382, -0.249, 1.874)

404 meV higher:
C1: at (2.897, -1.020, -1.343)
P2: at (1.259, -0.800, -0.643)
C3: at (0.242, -2.060, -1.428)
O4: at (1.219, -0.810, 0.831)
C5: at (0.642, 0.807, -1.356)
C6: at (-0.726, 1.058, -0.711)
C7: at (-0.805, 1.669, 0.470)
C8: at (-2.077, 1.754, 1.264)
C9: at (-2.089, 0.811, 2.451)
N10: at (-1.167, -0.179, 2.562)
O11: at (-3.002, 0.915, 3.293)
H12: at (2.874, -0.919, -2.471)
H13: at (3.275, -2.007, -1.060)
H14: at (3.592, -0.217, -0.956)
H15: at (0.564, -3.053, -1.050)
H16: at (0.276, -2.037, -2.480)
H17: at (-0.783, -1.931, -1.056)
H18: at (0.609, 0.739, -2.454)
H19: at (1.369, 1.525, -1.062)
H20: at (-1.592, 0.629, -1.190)
H21: at (0.089, 2.055, 0.951)
H22: at (-2.906, 1.469, 0.647)
H23: at (-2.234, 2.739, 1.662)
H24: at (-1.153, -0.772, 3.319)
H25: at (-0.360, -0.231, 1.841)

## [N-]=[N+]=CCc1ccc(F)cc1

Relaxed:
N1: at (-4.026, 0.527, 1.522)
N2: at (-2.987, 0.058, 1.589)
C3: at (-1.814, -0.490, 1.645)
C4: at (-1.217, -1.112, 0.418)
C5: at (-0.012, -0.373, -0.118)
C6: at (1.135, -1.068, -0.492)
C7: at (2.242, -0.405, -1.012)
C8: at (2.180, 0.968, -1.151)
F9: at (3.244, 1.621, -1.648)
C10: at (1.060, 1.695, -0.788)
C11: at (-0.033, 1.014, -0.269)
H12: at (-1.298, -0.393, 2.585)
H13: at (-1.990, -1.159, -0.352)
H14: at (-0.932, -2.144, 0.631)
H15: at (1.169, -2.143, -0.375)
H16: at (3.139, -0.933, -1.302)
H17: at (1.055, 2.768, -0.910)
H18: at (-0.912, 1.570, 0.029)

291 meV higher:
N1: at (-4.023, 0.524, 1.513)
N2: at (-2.986, 0.056, 1.537)
C3: at (-1.842, -0.482, 1.679)
C4: at (-1.212, -1.135, 0.422)
C5: at (-0.014, -0.380, -0.136)
C6: at (1.157, -1.082, -0.500)
C7: at (2.259, -0.388, -1.041)
C8: at (2.176, 0.997, -1.151)
F9: at (3.238, 1.614, -1.632)
C10: at (1.047, 1.691, -0.754)
C11: at (-0.023, 1.032, -0.292)
H12: at (-1.334, -0.410, 2.602)
H13: at (-2.000, -1.174, -0.369)
H14: at (-0.905, -2.119, 0.606)
H15: at (1.179, -2.140, -0.405)
H16: at (3.139, -0.907, -1.296)
H17: at (1.038, 2.781, -0.868)
H18: at (-0.907, 1.564, 0.003)

## COc1ccc(CC=C=C[N+](=O)[O-])cc1

Relaxed:
C1: at (0.664, 2.128, 3.312)
O2: at (0.175, 2.625, 2.080)
C3: at (-0.281, 1.710, 1.185)
C4: at (-0.306, 0.336, 1.408)
C5: at (-0.793, -0.510, 0.415)
C6: at (-1.252, -0.014, -0.800)
C7: at (-1.728, -0.951, -1.874)
C8: at (-0.633, -1.812, -2.454)
C9: at (0.620, -1.717, -2.106)
C10: at (1.856, -1.616, -1.697)
N11: at (2.299, -2.367, -0.525)
O12: at (1.500, -3.088, 0.052)
O13: at (3.465, -2.198, -0.196)
C14: at (-1.218, 1.365, -1.005)
C15: at (-0.743, 2.223, -0.027)
H16: at (0.994, 2.996, 3.873)
H17: at (-0.120, 1.612, 3.867)
H18: at (1.505, 1.451, 3.157)
H19: at (0.046, -0.088, 2.336)
H20: at (-0.790, -1.579, 0.594)
H21: at (-2.194, -0.389, -2.687)
H22: at (-2.498, -1.623, -1.486)
H23: at (-0.910, -2.564, -3.185)
H24: at (2.631, -0.998, -2.118)
H25: at (-1.569, 1.774, -1.943)
H26: at (-0.717, 3.292, -0.181)

1100 meV higher:
C1: at (0.664, 2.128, 3.312)
O2: at (0.175, 2.625, 2.080)
C3: at (-0.281, 1.710, 1.185)
C4: at (-0.306, 0.336, 1.408)
C5: at (-0.793, -0.510, 0.415)
C6: at (-1.197, -0.074, -0.654)
C7: at (-1.728, -0.951, -1.874)
C8: at (-0.633, -1.812, -2.454)
C9: at (0.620, -1.717, -2.106)
C10: at (1.856, -1.616, -1.697)
N11: at (2.299, -2.367, -0.525)
O12: at (1.500, -3.088, 0.052)
O13: at (3.465, -2.198, -0.196)
C14: at (-1.218, 1.365, -1.005)
C15: at (-0.743, 2.223, -0.027)
H16: at (0.994, 2.996, 3.873)
H17: at (-0.120, 1.612, 3.867)
H18: at (1.505, 1.451, 3.157)
H19: at (0.046, -0.088, 2.336)
H20: at (-0.790, -1.579, 0.594)
H21: at (-2.194, -0.389, -2.687)
H22: at (-2.498, -1.623, -1.486)
H23: at (-0.910, -2.564, -3.185)
H24: at (2.631, -0.998, -2.118)
H25: at (-1.569, 1.774, -1.943)
H26: at (-0.717, 3.292, -0.181)

## C=CO[C@@H](/C=C\[C@@H]1CO1)C(C)=O

Relaxed:
C1: at (0.206, 2.546, 2.021)
C2: at (-0.702, 1.797, 1.396)
O3: at (-0.519, 0.592, 0.792)
C4: at (0.781, 0.043, 0.896)
C5: at (0.796, -1.387, 0.445)
C6: at (-0.061, -2.032, -0.351)
C7: at (-1.283, -1.528, -1.003)
C8: at (-2.408, -2.443, -1.227)
O9: at (-1.532, -2.110, -2.298)
C10: at (1.807, 0.796, 0.031)
C11: at (1.313, 1.365, -1.267)
O12: at (2.958, 0.853, 0.396)
H13: at (1.246, 2.278, 2.122)
H14: at (-0.121, 3.479, 2.450)
H15: at (-1.735, 2.102, 1.305)
H16: at (1.128, 0.097, 1.931)
H17: at (1.663, -1.930, 0.799)
H18: at (0.154, -3.071, -0.580)
H19: at (-1.495, -0.472, -0.947)
H20: at (-3.408, -2.036, -1.306)
H21: at (-2.332, -3.463, -0.874)
H22: at (2.159, 1.718, -1.848)
H23: at (0.634, 2.193, -1.061)
H24: at (0.756, 0.612, -1.823)

548 meV higher:
C1: at (0.182, 2.521, 2.030)
C2: at (-0.719, 1.830, 1.392)
O3: at (-0.516, 0.611, 0.806)
C4: at (0.753, 0.020, 0.871)
C5: at (0.799, -1.392, 0.430)
C6: at (-0.053, -2.018, -0.346)
C7: at (-1.284, -1.519, -1.024)
C8: at (-2.437, -2.432, -1.224)
O9: at (-1.495, -2.112, -2.321)
C10: at (1.826, 0.829, 0.061)
C11: at (1.276, 1.340, -1.286)
O12: at (3.003, 0.854, 0.410)
H13: at (1.241, 2.257, 2.146)
H14: at (-0.098, 3.491, 2.458)
H15: at (-1.734, 2.102, 1.306)
H16: at (1.135, 0.099, 1.916)
H17: at (1.690, -1.897, 0.792)
H18: at (0.146, -3.040, -0.544)
H19: at (-1.487, -0.460, -0.950)
H20: at (-3.405, -2.060, -1.326)
H21: at (-2.344, -3.483, -0.862)
H22: at (2.184, 1.708, -1.848)
H23: at (0.634, 2.186, -1.074)
H24: at (0.789, 0.646, -1.826)

## O=[N+]([O-])c1ccc(/C=C/OCc2ccco2)cc1

8743 meV higher:
O1: at (-2.277, 2.498, -4.997)
N2: at (-2.375, 2.857, -3.948)
O3: at (-3.232, 3.406, -3.437)
C4: at (-1.621, 2.032, -2.897)
C5: at (-1.549, 2.219, -1.663)
C6: at (-0.814, 1.573, -0.619)
C7: at (0.022, 0.608, -1.200)
C8: at (0.942, -0.136, -0.282)
C9: at (1.649, -1.306, -0.433)
O10: at (2.327, -2.109, 0.581)
C11: at (2.490, -1.437, 1.773)
C12: at (1.227, -1.511, 2.421)
C13: at (0.281, -2.510, 2.919)
C14: at (-0.602, -1.781, 3.775)
C15: at (-0.256, -0.520, 3.899)
O16: at (0.964, -0.453, 3.298)
C17: at (0.142, 0.327, -2.339)
C18: at (-0.714, 1.150, -3.325)
H19: at (-2.222, 3.162, -1.291)
H20: at (-0.781, 1.679, 0.363)
H21: at (1.116, 0.211, 0.781)
H22: at (1.313, -1.731, -1.375)
H23: at (3.032, -0.508, 1.661)
H24: at (3.180, -2.237, 2.179)
H25: at (0.346, -3.519, 2.543)
H26: at (-1.390, -2.244, 4.203)
H27: at (-0.448, 0.441, 4.539)
H28: at (0.825, -0.254, -2.827)
H29: at (-0.238, 0.735, -4.508)

Relaxed:
O1: at (-2.296, 2.424, -5.052)
N2: at (-2.416, 2.684, -3.862)
O3: at (-3.196, 3.509, -3.407)
C4: at (-1.567, 1.957, -2.918)
C5: at (-1.689, 2.217, -1.562)
C6: at (-0.875, 1.524, -0.680)
C7: at (0.054, 0.579, -1.133)
C8: at (0.870, -0.131, -0.146)
C9: at (1.454, -1.311, -0.398)
O10: at (2.219, -2.050, 0.434)
C11: at (2.468, -1.521, 1.733)
C12: at (1.262, -1.530, 2.606)
C13: at (0.363, -2.487, 2.945)
C14: at (-0.592, -1.856, 3.804)
C15: at (-0.193, -0.567, 3.926)
O16: at (0.935, -0.345, 3.198)
C17: at (0.163, 0.362, -2.513)
C18: at (-0.649, 1.039, -3.409)
H19: at (-2.410, 2.942, -1.219)
H20: at (-0.964, 1.707, 0.382)
H21: at (0.931, 0.319, 0.834)
H22: at (1.349, -1.815, -1.348)
H23: at (2.854, -0.502, 1.663)
H24: at (3.246, -2.165, 2.136)
H25: at (0.375, -3.511, 2.615)
H26: at (-1.451, -2.303, 4.270)
H27: at (-0.574, 0.277, 4.469)
H28: at (0.903, -0.325, -2.897)
H29: at (-0.572, 0.880, -4.472)